Computed proton affinities of FC(F)(F)N1CCC(C2CC2)C1 (isolated molecules, 298.15 K, ±2 kJ/mol):

ion formed	atom	proton affinity (kJ/mol)
FC(F)(F)[NH+]1CCC(C2CC2)C1	N	875.8